Distorted molecules: calculated forces (eV/Å, ±0.009) and positions (Å); atoms in the order of the SMILES, hydrogens last

N[C@@](O)(S)CCc1ccccc1

Energy above the relaxed shape: 9.747 eV

atom Fx Fy Fz x y z
N1 -2.629 -12.272 -11.320 -0.102 1.709 -3.122
C2 -2.000 1.088 5.232 -0.814 0.704 -2.498
O3 -1.447 0.496 -2.883 -2.172 0.981 -2.013
S4 -0.727 -3.448 -2.785 -0.821 -0.727 -3.377
C5 3.053 1.449 2.121 -0.114 0.413 -1.180
C6 3.973 3.540 -1.911 -0.669 -0.517 0.054
C7 4.565 -4.799 -10.394 0.086 -0.514 1.334
C8 -2.384 4.746 6.711 -0.319 0.164 2.285
C9 2.429 -0.383 4.887 0.506 0.195 3.403
C10 -5.186 6.354 5.655 1.708 -0.709 3.466
C11 13.354 -5.516 13.118 1.825 -1.411 2.348
C12 -10.918 2.054 -15.972 1.503 -1.180 1.252
H13 -0.107 12.946 5.540 -0.088 2.501 -2.854
H14 2.802 -0.393 4.065 -0.769 1.840 -4.265
H15 1.649 0.099 2.074 -2.799 0.972 -2.832
H16 0.820 0.578 -0.290 -1.886 -1.336 -2.753
H17 -0.584 -1.170 0.737 0.931 0.257 -1.555
H18 -0.651 0.728 0.248 0.131 1.363 -0.713
H19 0.407 -5.890 -1.955 -0.816 -1.293 -0.515
H20 -4.759 2.240 1.339 -1.622 -0.283 0.055
H21 0.164 -0.577 0.009 -1.206 0.807 2.250
H22 1.009 -1.389 -2.475 0.179 0.825 4.377
H23 -1.601 -0.914 -2.652 2.396 -0.591 4.437
H24 -1.433 -0.880 -0.998 2.901 -1.824 2.533
H25 0.204 1.315 1.900 1.668 -1.771 0.268

N#Cc1ccc(C[C@@H](N)C(F)(F)F)cc1

Energy above the relaxed shape: 1.453 eV

atom Fx Fy Fz x y z
N1 0.002 -0.092 2.529 0.099 -0.876 5.659
C2 -0.568 -0.107 -4.290 0.190 -0.814 4.527
C3 0.721 0.471 3.546 0.168 -0.762 3.023
C4 -2.004 -2.510 -0.716 -0.842 -1.319 2.291
C5 2.943 2.638 2.579 -0.780 -1.289 0.897
C6 1.858 -0.292 0.917 0.256 -0.555 0.275
C7 0.110 0.160 -2.346 0.332 -0.497 -1.178
C8 1.156 1.417 -0.208 -0.403 0.748 -1.695
N9 -1.295 0.819 -0.209 0.392 1.962 -1.390
C10 -2.095 -1.774 -0.648 -0.659 0.678 -3.188
F11 -0.580 0.670 0.609 0.431 0.441 -3.946
F12 0.802 -0.248 0.184 -1.530 -0.360 -3.426
F13 1.210 0.653 0.224 -1.374 1.702 -3.678
C14 -6.951 -3.906 6.056 1.356 0.016 0.971
C15 2.284 1.507 -4.756 1.214 -0.100 2.472
H16 1.140 1.357 -0.547 -1.628 -1.992 2.775
H17 -2.387 -1.507 -1.894 -1.510 -1.691 0.338
H18 -0.793 0.255 0.403 1.385 -0.512 -1.559
H19 -0.105 -0.238 0.175 -0.143 -1.347 -1.662
H20 0.042 -0.047 -0.266 -1.366 0.839 -1.186
H21 0.651 -1.383 0.450 -0.133 2.835 -1.661
H22 0.394 -0.025 -0.152 1.213 1.958 -1.971
H23 3.802 2.532 -2.254 2.084 0.519 0.568
H24 -0.338 -0.346 0.616 2.020 0.407 2.990

FC[C@@H]1COOO1

Energy above the relaxed shape: 2.866 eV

atom Fx Fy Fz x y z
F1 -3.934 6.593 -1.304 -1.497 1.218 0.945
C2 -1.188 -5.977 9.945 -0.716 0.261 1.017
C3 7.157 -0.346 -4.107 0.378 0.245 0.249
C4 2.886 2.125 3.475 0.060 0.294 -1.280
O5 2.357 -2.583 -5.666 0.685 -0.792 -1.687
O6 -1.391 -0.298 -0.512 0.662 -1.781 -0.711
O7 -0.087 1.969 3.404 1.179 -1.030 0.285
H8 -0.336 0.203 -3.461 -0.409 0.157 2.316
H9 -0.399 -1.807 -0.529 -1.314 -0.601 0.935
H10 0.050 0.449 -0.145 1.146 0.938 0.561
H11 -5.291 -0.100 -0.813 -0.911 0.204 -1.345
H12 0.175 -0.227 -0.289 0.444 1.198 -1.738

O=C[C@@H](/C=C\[C@@H]1CO1)c1ccco1

Energy above the relaxed shape: 1.506 eV

atom Fx Fy Fz x y z
O1 -2.309 0.401 -1.945 3.299 1.407 0.058
C2 1.467 1.018 1.764 2.221 1.491 -0.559
C3 1.524 -1.282 -0.942 1.085 0.510 -0.309
C4 0.655 0.711 -0.682 1.427 -0.543 0.743
C5 0.765 -1.541 3.684 0.731 -1.669 0.856
C6 2.848 -2.004 -3.092 -0.474 -2.087 0.162
C7 -2.377 0.399 1.954 -0.221 -3.178 -0.940
O8 -0.577 0.652 -0.855 -0.473 -1.827 -1.230
C9 -3.541 2.805 2.433 -0.153 1.155 -0.053
C10 1.413 1.362 1.007 -1.440 1.166 -0.559
C11 0.323 -2.932 -2.266 -2.227 2.163 0.185
C12 4.699 -1.307 0.192 -1.478 2.554 1.155
O13 -2.078 -0.506 -2.141 -0.147 2.023 1.122
H14 0.662 -1.345 0.750 1.943 2.395 -1.235
H15 0.207 -0.469 -0.017 0.910 0.066 -1.294
H16 -0.657 -0.526 -0.210 2.321 -0.280 1.333
H17 -0.349 1.772 -1.929 0.994 -2.421 1.745
H18 -1.902 0.077 0.983 -1.393 -2.094 0.624
H19 0.473 -0.213 -0.071 0.776 -3.516 -1.106
H20 1.222 0.805 -0.146 -1.092 -3.881 -1.092
H21 -0.276 -0.698 -1.060 -1.786 0.608 -1.371
H22 -1.518 0.424 -0.345 -3.243 2.337 0.087
H23 -0.673 2.397 2.932 -1.594 3.148 1.942